## Computed enthalpies of homolysis of O=C(OCC(F)(F)F)C(O)O (isolated molecules, 298.15 K, some bonds left out, ±0.5 kcal/mol)

bond	radicals formed	enthalpy of homolysis (kcal/mol)
C-F	O=C(OC[C](F)F)C(O)O + [F]	126.6
O-H	[O]C(O)C(=O)OCC(F)(F)F + [H]	107.7
C-H	O=C(O[CH]C(F)(F)F)C(O)O + [H]	100.7
C-O	O=[C]C(O)O + [O]CC(F)(F)F	100.3
C-C	[CH2]OC(=O)C(O)O + F[C](F)F	96.0
C-C	O=[C]OCC(F)(F)F + O[CH]O	91.3
C-O	O=C([CH]O)OCC(F)(F)F + [OH]	84.1
C-H	O=C(OCC(F)(F)F)[C](O)O + [H]	83.4